Computed bond dissociation enthalpies of CC#CC(CCN)(OC)OC (gas phase, 298.15 K, machine-learned potential, ±0.5 kcal/mol):

bond,radicals formed,bond dissociation enthalpy (kcal/mol)
C-O,CC#C[C](CCN)OC + C[O],75.3
C-C,CC#C[C](OC)OC + [CH2]CN,80.0
C-O,CC#CC([O])(CCN)OC + [CH3],82.4
C-C,[CH2]C(C#CC)(OC)OC + [CH2]N,83.8
C-N,[CH2]CC(C#CC)(OC)OC + [NH2],85.1
C-H,CC#CC(C[CH]N)(OC)OC + [H],91.1
C-H,[CH2]C#CC(CCN)(OC)OC + [H],91.1
C-H,[CH2]OC(C#CC)(CCN)OC + [H],96.4
N-H,CC#CC(CC[NH])(OC)OC + [H],99.3
C-H,CC#CC([CH]CN)(OC)OC + [H],99.9
C-C,[C]#CC + CO[C](CCN)OC,117.2
C-C,[CH3] + [C]#CC(CCN)(OC)OC,125.2